## Conformers (calculated, isolated molecules, atoms numbered as in the SMILES, hydrogens last, machine-learned potential, ±0.1 kcal/mol)

### CC[C@H]1C[C@H]2CCCN[C@]23CCNC[C@]13OC(F)(F)F

conformer: shape | relative energy (kcal/mol)
1: C1-C2-C3-C4 63°; C14-C15-O16-C17 34°; C15-O16-C17-F18 -61°; C4 on C5 axial; C11 on C10 axial; C15 on C10 equatorial; N9 on C10 equatorial; C5 on C10 axial; O16 on C15 axial; C3 on C15 equatorial | 0.00
2: C1-C2-C3-C4 63°; C14-C15-O16-C17 36°; C15-O16-C17-F18 -62°; C4 on C5 axial; C11 on C10 axial; C15 on C10 equatorial; N9 on C10 equatorial; C5 on C10 axial; O16 on C15 axial; C3 on C15 equatorial | 0.62
3: C1-C2-C3-C4 -54°; C14-C15-O16-C17 39°; C15-O16-C17-F18 -65°; C4 on C5 axial; C11 on C10 axial; C15 on C10 equatorial; N9 on C10 equatorial; C5 on C10 axial; O16 on C15 axial; C3 on C15 equatorial | 2.85
4: C1-C2-C3-C4 65°; C14-C15-O16-C17 11°; C15-O16-C17-F18 58° | 3.12
5: C1-C2-C3-C4 166°; C14-C15-O16-C17 -2°; C15-O16-C17-F18 -178° | 4.62

### CC[C@H]1C[C@H]2CCCN[C@@]23CCNC[C@@]13OC(F)(F)F

1: C1-C2-C3-C4 64°; C14-C15-O16-C17 49°; C15-O16-C17-F18 37° | 0.00
2: C1-C2-C3-C4 165°; C14-C15-O16-C17 43°; C15-O16-C17-F18 -81° | 1.37
3: C1-C2-C3-C4 165°; C14-C15-O16-C17 46°; C15-O16-C17-F18 161°; C4 on C5 equatorial; C11 on C10 axial; C15 on C10 equatorial; N9 on C10 axial; C5 on C10 equatorial; O16 on C15 equatorial; C3 on C15 axial | 2.14
4: C1-C2-C3-C4 -40°; C14-C15-O16-C17 48°; C15-O16-C17-F18 38° | 2.70
5: C1-C2-C3-C4 66°; C14-C15-O16-C17 48°; C15-O16-C17-F18 38° | 4.14

### NC(=O)c1cccc(/C=C\CC2CC2)c1

1: H16-N1-C2-O3 160°; N1-C2-C4-C5 163°; C7-C8-C9-C10 -142°; C9-C10-C11-C12 -108°; C10-C11-C12-C13 -156° | 0.00
2: H16-N1-C2-O3 -159°; N1-C2-C4-C5 18°; C7-C8-C9-C10 143°; C9-C10-C11-C12 -139°; C10-C11-C12-C13 -153° | 0.08
3: H16-N1-C2-O3 160°; N1-C2-C4-C5 -19°; C7-C8-C9-C10 146°; C9-C10-C11-C12 -138°; C10-C11-C12-C13 -81° | 0.23
4: H16-N1-C2-O3 -10°; N1-C2-C4-C5 -160°; C7-C8-C9-C10 -141°; C9-C10-C11-C12 135°; C10-C11-C12-C13 151° | 0.29
5: H16-N1-C2-O3 10°; N1-C2-C4-C5 161°; C7-C8-C9-C10 -41°; C9-C10-C11-C12 -134°; C10-C11-C12-C13 152° | 0.52

### Cc1ccc(CCC#N)cc1

1: C4-C5-C6-C7 -89°; C5-C6-C7-C8 180° | 0.00
2: C4-C5-C6-C7 -89°; C5-C6-C7-C8 -65° | 0.07

### C#Cc1ccc(S(=O)(=O)[C@]23CCNCCC[C@H]2C3)c(S(N)(=O)=O)c1

1: C5-C6-S7-O8 12°; C6-S7-C10-C11 -133°; C6-C19-S20-N21 70°; C19-S20-N21-H42 -60°; hydrogen bond N21-H···O9 1.91 Å | 0.00
2: C5-C6-S7-O8 152°; C6-S7-C10-C11 57°; C6-C19-S20-N21 63°; C19-S20-N21-H42 72°; hydrogen bond N21-H···O8 1.91 Å | 3.37
3: C5-C6-S7-O8 -142°; C6-S7-C10-C11 -38°; C6-C19-S20-N21 -72°; C19-S20-N21-H42 83°; hydrogen bond N21-H···O8 1.99 Å | 3.66
4: C5-C6-S7-O8 -132°; C6-S7-C10-C11 -35°; C6-C19-S20-N21 -69°; C19-S20-N21-H42 57°; hydrogen bond N21-H···O8 1.90 Å | 4.51
5: C5-C6-S7-O8 139°; C6-S7-C10-C11 -139°; C6-C19-S20-N21 71°; C19-S20-N21-H42 72°; hydrogen bond N21-H···O8 1.93 Å | 4.53

### C#Cc1ccc(S(=O)(=O)[C@]23CCNCCC[C@@H]2C3)c(S(N)(=O)=O)c1

1: C5-C6-S7-O8 -12°; C6-S7-C10-C11 -25°; C6-C19-S20-N21 -71°; C19-S20-N21-H42 -73°; hydrogen bond N21-H···O9 1.91 Å | 0.00
2: C5-C6-S7-O8 92°; C6-S7-C10-C11 -65°; C6-C19-S20-N21 -77°; C19-S20-N21-H42 90°; hydrogen bond N13-H···O9 2.17 Å; hydrogen bond N21-H···O9 2.06 Å | 1.12
3: C5-C6-S7-O8 -147°; C6-S7-C10-C11 79°; C6-C19-S20-N21 -69°; C19-S20-N21-H42 -143°; hydrogen bond N21-H···O8 1.97 Å | 1.37
4: C5-C6-S7-O8 -160°; C6-S7-C10-C11 -115°; C6-C19-S20-N21 -66°; C19-S20-N21-H42 -73°; hydrogen bond N21-H···O8 1.90 Å | 1.40
5: C5-C6-S7-O8 -162°; C6-S7-C10-C11 -176°; C6-C19-S20-N21 -63°; C19-S20-N21-H42 -137°; hydrogen bond N21-H···O8 2.00 Å | 1.61